**Computed conformers (isolated molecules, atoms numbered as in the SMILES, hydrogens last, ±0.1 kcal/mol)**

O=C(Cl)CC(=O)c1ccc([N+](=O)[O-])cc1

conformer: shape, energy above the lowest (kcal/mol)
1: O1-C2-C4-C5 125°; C2-C4-C5-O6 122°; C4-C5-C7-C8 168°; C9-C10-N11-O12 177°, 0.00
2: O1-C2-C4-C5 -3°; C2-C4-C5-O6 109°; C4-C5-C7-C8 -3°; C9-C10-N11-O12 177°, 0.16
3: O1-C2-C4-C5 -102°; C2-C4-C5-O6 6°; C4-C5-C7-C8 -180°; C9-C10-N11-O12 180°, 0.48
4: O1-C2-C4-C5 -117°; C2-C4-C5-O6 67°; C4-C5-C7-C8 16°; C9-C10-N11-O12 -1°, 1.33

O=C(Cl)CC(=O)c1cccs1

1: O1-C2-C4-C5 119°; C2-C4-C5-O6 119°; C4-C5-C7-C8 -1°, 0.00
2: O1-C2-C4-C5 104°; C2-C4-C5-O6 -11°; C4-C5-C7-C8 -1°, 0.64
3: O1-C2-C4-C5 105°; C2-C4-C5-O6 -12°; C4-C5-C7-C8 177°, 1.34
4: O1-C2-C4-C5 3°; C2-C4-C5-O6 -101°; C4-C5-C7-C8 -176°, 1.34
5: O1-C2-C4-C5 -127°; C2-C4-C5-O6 -114°; C4-C5-C7-C8 -175°, 1.61

16
O=C(Cl)CC(=O)c1cccs1 conformer 1, 0.00 kcal/mol
O -1.939 0.900 1.994
C -2.135 0.703 0.841
Cl -3.298 -0.527 0.310
C -1.483 1.412 -0.315
C -0.691 0.473 -1.223
O -0.996 0.342 -2.390
C 0.452 -0.226 -0.635
C 0.955 -0.158 0.646
C 2.082 -0.992 0.826
C 2.407 -1.669 -0.321
S 1.361 -1.307 -1.615
H -2.256 1.864 -0.932
H -0.830 2.180 0.098
H 0.531 0.459 1.424
H 2.624 -1.089 1.753
H 3.216 -2.366 -0.462

16
O=C(Cl)CC(=O)c1cccs1 conformer 2, 0.64 kcal/mol
O -3.581 -0.910 -1.704
C -2.593 -1.345 -1.221
Cl -2.538 -2.990 -0.548
C -1.270 -0.640 -1.106
C -1.051 -0.147 0.319
O -1.949 -0.156 1.134
C 0.284 0.367 0.634
C 1.396 0.448 -0.172
C 2.504 1.021 0.492
C 2.205 1.360 1.786
S 0.594 0.992 2.203
H -0.466 -1.313 -1.399
H -1.283 0.220 -1.777
H 1.417 0.112 -1.198
H 3.472 1.174 0.042
H 2.860 1.807 2.515

16
O=C(Cl)CC(=O)c1cccs1 conformer 3, 1.34 kcal/mol
O 0.808 3.595 1.871
C -0.038 2.841 1.534
Cl -1.581 2.730 2.409
C 0.019 1.902 0.361
C 0.245 0.469 0.830
O 0.570 0.225 1.971
C 0.086 -0.597 -0.170
C 0.303 -1.936 0.052
C 0.077 -2.721 -1.100
C -0.305 -1.965 -2.178
S -0.393 -0.306 -1.798
H 0.856 2.198 -0.273
H -0.904 1.971 -0.213
H 0.611 -2.312 1.016
H 0.188 -3.793 -1.138
H -0.541 -2.301 -3.174

16
O=C(Cl)CC(=O)c1cccs1 conformer 4, 1.34 kcal/mol
O 1.036 0.279 2.540
C 1.892 -0.142 1.840
Cl 3.608 0.202 2.176
C 1.725 -1.004 0.616
C 0.256 -1.246 0.306
O -0.269 -2.294 0.619
C -0.494 -0.181 -0.371
C -1.840 -0.200 -0.647
C -2.277 0.974 -1.299
C -1.256 1.865 -1.507
S 0.230 1.283 -0.914
H 2.205 -1.962 0.812
H 2.252 -0.527 -0.211
H -2.466 -1.036 -0.376
H -3.296 1.158 -1.603
H -1.305 2.831 -1.981

O=C(F)CC(=O)C(=O)O

1: O1-C2-C4-C5 -7°; C2-C4-C5-O6 108°; C4-C5-C7-O8 -5°; C5-C7-O9-H12 0°; hydrogen bond O9-H···O6 2.08 Å, 0.00
2: O1-C2-C4-C5 -109°; C2-C4-C5-O6 7°; C4-C5-C7-O8 2°; C5-C7-O9-H12 0°; hydrogen bond O9-H···O6 2.06 Å, 0.51
3: O1-C2-C4-C5 149°; C2-C4-C5-O6 128°; C4-C5-C7-O8 0°; C5-C7-O9-H12 0°; hydrogen bond O9-H···O6 2.08 Å, 0.87
4: O1-C2-C4-C5 6°; C2-C4-C5-O6 -118°; C4-C5-C7-O8 16°; C5-C7-O9-H12 -179°, 1.52

12
O=C(F)CC(=O)C(=O)O conformer 1, 0.00 kcal/mol
O -2.016 -0.699 -0.287
C -1.665 0.410 -0.491
F -2.544 1.409 -0.649
C -0.258 0.912 -0.639
C 0.707 -0.194 -0.308
O 1.387 -0.772 -1.121
C 0.812 -0.578 1.173
O 0.234 0.032 2.027
O 1.612 -1.614 1.393
H -0.122 1.755 0.036
H -0.103 1.239 -1.665
H 1.956 -1.899 0.532

12
O=C(F)CC(=O)C(=O)O conformer 2, 0.51 kcal/mol
O -0.194 -1.727 -2.476
C 0.179 -0.740 -1.948
F 0.249 0.427 -2.612
C 0.634 -0.565 -0.531
C -0.375 0.212 0.270
O -1.469 0.538 -0.125
C 0.046 0.580 1.699
O 1.123 0.297 2.139
O -0.898 1.230 2.369
H 0.774 -1.538 -0.065
H 1.589 -0.040 -0.493
H -1.658 1.327 1.774

12
O=C(F)CC(=O)C(=O)O conformer 3, 0.87 kcal/mol
O -1.160 2.515 0.710
C -0.532 1.524 0.807
F 0.765 1.548 1.190
C -0.996 0.105 0.629
C 0.076 -0.809 0.097
O 0.395 -1.856 0.605
C 0.758 -0.366 -1.202
O 0.449 0.650 -1.757
O 1.686 -1.212 -1.630
H -1.320 -0.278 1.596
H -1.843 0.119 -0.054
H 1.723 -1.942 -0.992

12
O=C(F)CC(=O)C(=O)O conformer 4, 1.52 kcal/mol
O 1.984 0.213 0.595
C 1.668 0.017 -0.528
F 2.504 0.280 -1.544
C 0.375 -0.549 -1.030
C -0.601 -0.721 0.111
O -1.044 -1.782 0.459
C -1.039 0.592 0.767
O -0.868 1.653 0.227
O -1.633 0.406 1.940
H 0.562 -1.517 -1.491
H -0.028 0.130 -1.780
H -1.880 1.278 2.272